**Heats of reaction, computed (gas phase, 298.15 K, ±0.6 kcal/mol)**

| reaction | type | ΔH (kcal/mol) | Gibbs energy of reaction (kcal/mol) |
| --- | --- | --- | --- |
| CNC1CSCCC1O ⇌ CNC1=CCCSC1 + O | loss of water | 8.8 | -2.9 |
| CNC1CSCCC1O ⇌ CNC1C=CCSC1 + O | loss of water | 14.1 | 2.2 |
| CNC1CSCCC1O + ClCl ⇌ CNC1C(O)CCSC1Cl + Cl | chlorination of a saturated carbon | -27.7 | -26.8 |
| CNC1CSCCC1O + OO ⇌ CNC1CS(=O)CCC1O + O | oxidation of the sulfur atom with hydrogen peroxide | -53.0 | -51.4 |
| CNC1CSCN1CN + ClCl ⇌ CNC1C(Cl)SCN1CN + Cl | chlorination of a saturated carbon | -28.2 | -27.6 |
| CNC1CSCN1CN + ClCl ⇌ NCN1CSCC1NCCl + Cl | chlorination of a saturated carbon | -33.3 | -32.8 |
| CNC1CSCN1CN + OO ⇌ CNC1CS(=O)CN1CN + O | oxidation of the sulfur atom with hydrogen peroxide | -51.6 | -49.9 |